Heats of reaction (computed, isolated molecules, 298.15 K, machine-learned potential, ±0.6 kcal/mol):

{"reaction": "COC(=O)CC(C)C#N + ClCl -> COC(=O)CC(C)(Cl)C#N + Cl", "reaction_enthalpy_kcal_per_mol": -24.3, "delta_g_kcal_per_mol": -23.4}
{"reaction": "COC(=O)CC(C)C#N + ClCl -> CC(C#N)CC(=O)OCCl + Cl", "reaction_enthalpy_kcal_per_mol": -27.7, "delta_g_kcal_per_mol": -26.9}
{"reaction": "COC(=O)CC(C)C#N + C -> CC + COC(=O)CCC#N", "reaction_enthalpy_kcal_per_mol": 3.9, "delta_g_kcal_per_mol": 2.6}
{"reaction": "COC(=O)CC(C)C#N + O -> CC(C#N)CC(=O)O + CO", "reaction_enthalpy_kcal_per_mol": 5.2, "delta_g_kcal_per_mol": 4.0}
{"reaction": "COC(=O)CC(C)C#N + O -> COC(=O)CC(C)C(N)=O", "reaction_enthalpy_kcal_per_mol": -19.3, "delta_g_kcal_per_mol": -7.4}
{"reaction": "COC(=O)CC(C)C#N + C -> CCC(C)C#N + COC=O", "reaction_enthalpy_kcal_per_mol": 8.5, "delta_g_kcal_per_mol": 6.5}